Conformers (calculated, gas phase, atoms numbered as in the SMILES, hydrogens last, ±0.4 kJ/mol)

c1ccc(O[C@H]2O[C@H]2Oc2ccccc2)cc1

{"conformer": "1", "shape": "C3-C4-O5-C6 162°; C4-O5-C6-O7 85°; O7-C8-O9-C10 -86°; C8-O9-C10-C11 -161°", "energy_above_the_lowest_kj_per_mol": 0.0}
{"conformer": "2", "shape": "C3-C4-O5-C6 162°; C4-O5-C6-O7 85°; O7-C8-O9-C10 163°; C8-O9-C10-C11 168°", "energy_above_the_lowest_kj_per_mol": 7.2}

C#C[C@H](N)C(=O)OCCl

{"conformer": "1", "shape": "C2-C3-N4-H12 -57°; C2-C3-C5-O6 116°; C3-C5-O7-C8 -178°; C5-O7-C8-Cl9 84°", "energy_above_the_lowest_kj_per_mol": 0.0}
{"conformer": "2", "shape": "C2-C3-N4-H12 -54°; C2-C3-C5-O6 117°; C3-C5-O7-C8 177°; C5-O7-C8-Cl9 -83°", "energy_above_the_lowest_kj_per_mol": 1.1}
{"conformer": "3", "shape": "C2-C3-N4-H12 -170°; C2-C3-C5-O6 144°; C3-C5-O7-C8 -174°; C5-O7-C8-Cl9 83°", "energy_above_the_lowest_kj_per_mol": 5.9}
{"conformer": "4", "shape": "C2-C3-N4-H12 46°; C2-C3-C5-O6 96°; C3-C5-O7-C8 176°; C5-O7-C8-Cl9 180°", "energy_above_the_lowest_kj_per_mol": 6.2}
{"conformer": "5", "shape": "C2-C3-N4-H12 -60°; C2-C3-C5-O6 110°; C3-C5-O7-C8 177°; C5-O7-C8-Cl9 -179°", "energy_above_the_lowest_kj_per_mol": 7.7}

FC(F)c1ccc(SCc2ccncc2)nc1

{"conformer": "1", "shape": "F1-C2-C4-C5 -60°; C6-C7-S8-C9 169°; C7-S8-C9-C10 -74°; S8-C9-C10-C11 118°", "energy_above_the_lowest_kj_per_mol": 0.0}
{"conformer": "2", "shape": "F1-C2-C4-C5 59°; C6-C7-S8-C9 173°; C7-S8-C9-C10 -76°; S8-C9-C10-C11 -65°", "energy_above_the_lowest_kj_per_mol": 0.1}
{"conformer": "3", "shape": "F1-C2-C4-C5 -55°; C6-C7-S8-C9 -169°; C7-S8-C9-C10 77°; S8-C9-C10-C11 68°", "energy_above_the_lowest_kj_per_mol": 0.2}
{"conformer": "4", "shape": "F1-C2-C4-C5 -38°; C6-C7-S8-C9 -169°; C7-S8-C9-C10 73°; S8-C9-C10-C11 -117°", "energy_above_the_lowest_kj_per_mol": 1.6}
{"conformer": "5", "shape": "F1-C2-C4-C5 -35°; C6-C7-S8-C9 179°; C7-S8-C9-C10 180°; S8-C9-C10-C11 -91°", "energy_above_the_lowest_kj_per_mol": 4.7}

CC(=O)NCC(=O)OC(=O)Cc1ccc(N)cc1

{"conformer": "1", "shape": "C1-C2-N4-C5 174°; C2-N4-C5-C6 -138°; N4-C5-C6-O7 -1°; C5-C6-O8-C9 -148°; C6-O8-C9-O10 -144°", "energy_above_the_lowest_kj_per_mol": 0.0}
{"conformer": "2", "shape": "C1-C2-N4-C5 -178°; C2-N4-C5-C6 -71°; N4-C5-C6-O7 156°; C5-C6-O8-C9 -48°; C6-O8-C9-O10 -8°", "energy_above_the_lowest_kj_per_mol": 2.6}
{"conformer": "3", "shape": "C1-C2-N4-C5 -176°; C2-N4-C5-C6 -69°; N4-C5-C6-O7 155°; C5-C6-O8-C9 -52°; C6-O8-C9-O10 -6°", "energy_above_the_lowest_kj_per_mol": 3.3}
{"conformer": "4", "shape": "C1-C2-N4-C5 177°; C2-N4-C5-C6 68°; N4-C5-C6-O7 -155°; C5-C6-O8-C9 52°; C6-O8-C9-O10 7°", "energy_above_the_lowest_kj_per_mol": 3.5}
{"conformer": "5", "shape": "C1-C2-N4-C5 168°; C2-N4-C5-C6 -74°; N4-C5-C6-O7 156°; C5-C6-O8-C9 178°; C6-O8-C9-O10 118°", "energy_above_the_lowest_kj_per_mol": 9.0}

OC/C=C/C=C\C=C/CCO

{"conformer": "1", "shape": "H12-O1-C2-C3 -55°; O1-C2-C3-C4 120°; C3-C4-C5-C6 180°; C5-C6-C7-C8 -177°; C7-C8-C9-C10 -98°", "energy_above_the_lowest_kj_per_mol": 0.0}
{"conformer": "2", "shape": "H12-O1-C2-C3 -170°; O1-C2-C3-C4 -125°; C3-C4-C5-C6 180°; C5-C6-C7-C8 -178°; C7-C8-C9-C10 -97°", "energy_above_the_lowest_kj_per_mol": 5.0}
{"conformer": "3", "shape": "H12-O1-C2-C3 -54°; O1-C2-C3-C4 119°; C3-C4-C5-C6 180°; C5-C6-C7-C8 -179°; C7-C8-C9-C10 -103°", "energy_above_the_lowest_kj_per_mol": 7.1}
{"conformer": "4", "shape": "H12-O1-C2-C3 65°; O1-C2-C3-C4 5°; C3-C4-C5-C6 180°; C5-C6-C7-C8 179°; C7-C8-C9-C10 -84°", "energy_above_the_lowest_kj_per_mol": 7.2}

OC/C=C/C=C\C=C\CCO

{"conformer": "1", "shape": "H12-O1-C2-C3 180°; O1-C2-C3-C4 1°; C3-C4-C5-C6 -179°; C5-C6-C7-C8 179°; C7-C8-C9-C10 -108°", "energy_above_the_lowest_kj_per_mol": 0.0}
{"conformer": "2", "shape": "H12-O1-C2-C3 55°; O1-C2-C3-C4 -120°; C3-C4-C5-C6 180°; C5-C6-C7-C8 180°; C7-C8-C9-C10 116°", "energy_above_the_lowest_kj_per_mol": 3.0}
{"conformer": "3", "shape": "H12-O1-C2-C3 55°; O1-C2-C3-C4 -121°; C3-C4-C5-C6 179°; C5-C6-C7-C8 180°; C7-C8-C9-C10 -112°", "energy_above_the_lowest_kj_per_mol": 3.4}
{"conformer": "4", "shape": "H12-O1-C2-C3 62°; O1-C2-C3-C4 8°; C3-C4-C5-C6 -178°; C5-C6-C7-C8 -180°; C7-C8-C9-C10 -125°", "energy_above_the_lowest_kj_per_mol": 5.4}
{"conformer": "5", "shape": "H12-O1-C2-C3 -61°; O1-C2-C3-C4 -113°; C3-C4-C5-C6 -180°; C5-C6-C7-C8 179°; C7-C8-C9-C10 -116°", "energy_above_the_lowest_kj_per_mol": 9.5}